# Geometry, calculated (isolated molecules, Å, at the energy minimum)

40
C14H18F3N3O2
C 1.9783 -4.4140 -0.1524
H -0.5276 4.5715 -0.4775
C -1.4579 -0.0754 1.9753
C 0.3584 0.7268 -1.4181
H 0.8555 -0.0332 -2.0206
C -2.1575 1.6101 0.2731
C 1.7844 -3.1141 0.3116
C -0.5111 1.5839 -2.3467
F -2.2524 -1.0774 1.5803
H -1.1444 -0.6630 -0.7784
H -3.0353 1.4650 0.9034
N 3.3740 -3.3081 1.9679
H 4.3523 -5.0847 2.1302
C 0.7647 -2.2353 -0.3598
F -2.1628 0.6603 2.8524
O -1.6672 3.6170 1.5360
H 3.1442 -6.1848 0.2276
H -0.2321 1.4381 1.2444
H 1.1743 -0.8382 1.0231
C -1.8690 3.1048 0.2224
H 0.2468 3.0855 -0.0182
C 2.9224 -5.1657 0.5074
C 3.5958 -4.5572 1.5667
H 0.3124 3.5545 -2.4400
H -1.5093 1.1506 -2.4120
H -2.3961 3.3334 2.0924
O 0.1598 -2.6222 -1.3497
N 0.5926 -1.0377 0.2238
H 1.1519 1.3272 -0.9651
H -1.4269 3.5250 -2.5427
C -0.6202 3.4869 -0.5464
C -0.3521 -0.0741 -0.3113
H -2.7332 3.5961 -0.2404
N 2.4563 -2.5863 1.3304
H -0.1057 1.5000 -3.3556
H 1.3952 -4.7711 -0.9877
C -0.9808 0.7721 0.8079
H -2.4484 1.2609 -0.7139
F -0.4523 -0.6114 2.6767
C -0.5768 3.0839 -2.0162
SMILES: O=C(N[C@@H]1CCCC[C@H](O)C[C@H]1C(F)(F)F)c1cccnn1